Calculated reaction thermochemistry (gas phase, 298.15 K, ±0.03 eV):

reaction: reaction enthalpy (eV), Gibbs energy of reaction (eV)
- C=CC=CC + Cl -> CC=CC(C)Cl: -0.571, -0.124
- C=CC=CC + C -> C=CC=C + CC: 0.234, 0.228
- C=CC=CC + Cl -> CC=CCCCl: -0.462, -0.027
- C=CC=CC + O -> C=CCC(C)O: -0.317, 0.174
- CN(C)CO[SiH3] + ClCl -> CN(C)C(Cl)O[SiH3] + Cl: -1.571, -1.566
- CN(C)CO[SiH3] + ClCl -> CN(CCl)CO[SiH3] + Cl: -1.359, -1.375
- NCCC#CCC(=O)O + ClCl -> NCCC#CC(Cl)C(=O)O + Cl: -0.972, -0.941
- NCCC#CCC(=O)O + ClCl -> NCC(Cl)C#CCC(=O)O + Cl: -1.197, -1.164
- NCCC#CCC(=O)O + C -> C#CCC(=O)O + CCCN: 0.414, 0.284
- NCCC#CCC(=O)O -> CC#CCCN + O=C=O: -0.356, -0.883
- O=C(O)CC1C=CCC1 + O -> O=C(O)CC1CCC(O)C1: -0.393, 0.107
- O=C(O)CC1C=CCC1 + C -> CC(=O)O + CC1C=CCC1: 0.120, 0.014
- O=C(O)CC1C=CCC1 + ClCl -> O=C(O)CC1C=CC(Cl)C1 + Cl: -1.348, -1.316
- O=C(O)CC1C=CCC1 + O -> O=C(O)CC1CCCC1O: -0.453, 0.068